Calculated geometry and vibrations (isolated molecules, Å, at the energy minimum):

**FC(F)(F)O[C@@H]1CC[C@@]23CCCNCC[C@H]2C[C@@H]3N1, C13H21F3N2O**

40
FC(F)(F)O[C@@H]1CC[C@@]23CCCNCC[C@H]2C[C@@H]3N1
F 3.270 1.488 4.848
C 2.729 0.504 4.150
F 1.839 -0.121 4.918
F 3.694 -0.390 3.880
O 2.201 1.025 3.036
C 1.524 0.105 2.168
C 1.977 0.465 0.746
C 1.168 -0.187 -0.403
C -0.312 0.048 -0.090
C -0.692 1.510 -0.326
C -1.268 1.780 -1.739
C -0.759 0.958 -2.939
N -1.413 -0.338 -3.180
C -0.745 -1.544 -2.677
C -1.309 -2.027 -1.330
C -1.570 -0.812 -0.479
C -1.949 -0.898 1.035
C -0.495 -0.534 1.320
N 0.091 0.184 2.432
H 1.835 -0.914 2.407
H 3.031 0.200 0.659
H 1.922 1.551 0.664
H 1.381 -1.258 -0.444
H 1.511 0.247 -1.343
H 0.171 2.158 -0.167
H -1.444 1.832 0.402
H -1.073 2.829 -1.970
H -2.354 1.677 -1.727
H 0.331 0.850 -2.896
H -0.968 1.565 -3.821
H -1.534 -0.437 -4.175
H -0.870 -2.333 -3.419
H 0.332 -1.372 -2.579
H -0.602 -2.721 -0.868
H -2.242 -2.570 -1.493
H -2.295 -0.221 -1.025
H -2.297 -1.849 1.433
H -2.661 -0.117 1.295
H 0.032 -1.495 1.295
H -0.187 1.161 2.401

Harmonic vibrations (cm^-1): 24, 45, 56, 118, 133, 134, 186, 195, 221, 252, 259, 283, 302, 323, 345, 374, 397, 406, 447, 453, 463, 492, 510, 537, 558, 579, 625, 633, 679, 684, 697, 722, 762, 822, 835, 847, 875, 878, 891, 897, 941, 948, 980, 992, 998, 1016, 1033, 1052, 1058, 1067, 1082, 1100, 1120, 1154, 1164, 1169, 1189, 1193, 1198, 1202, 1218, 1243, 1257, 1260, 1267, 1274, 1282, 1300, 1312, 1318, 1329, 1335, 1343, 1359, 1364, 1365, 1377, 1381, 1390, 1406, 1410, 1424, 1448, 1481, 1483, 1490, 1492, 1495, 1501, 1503, 1503, 1510, 1514, 2994, 2997, 3006, 3016, 3025, 3035, 3036, 3050, 3059, 3066, 3066, 3068, 3070, 3082, 3086, 3092, 3104, 3123, 3145, 3480, 3581
Zero-point energy: 905.6 kJ/mol
Entropy at 298.15 K (vibrations below 60 cm^-1 counted as 60): 534.3 J/(mol K)
Rotational constants (GHz): 0.936, 0.178, 0.172

**FC(F)(F)O[C@@H]1CC[C@]23CCCNCC[C@@H]2C[C@H]3N1, C13H21F3N2O**

40
FC(F)(F)O[C@@H]1CC[C@]23CCCNCC[C@@H]2C[C@H]3N1
F -0.435 5.383 0.000
C 0.611 4.606 -0.324
F 1.695 5.140 0.216
F 0.731 4.696 -1.664
O 0.478 3.358 0.102
C -0.621 2.585 -0.541
C -1.241 1.760 0.592
C -0.454 0.508 1.044
C -0.109 -0.248 -0.238
C -1.358 -0.864 -0.864
C -1.997 -1.895 0.081
C -1.103 -2.975 0.713
N -0.123 -2.498 1.704
C 1.298 -2.731 1.428
C 1.963 -1.597 0.640
C 1.057 -1.266 -0.522
C 1.482 -0.366 -1.733
C 0.695 0.754 -1.061
N -0.131 1.799 -1.633
H -1.338 3.318 -0.905
H -1.389 2.438 1.431
H -2.231 1.456 0.252
H -1.047 -0.057 1.757
H 0.460 0.811 1.557
H -2.106 -0.113 -1.116
H -1.091 -1.343 -1.809
H -2.784 -2.418 -0.469
H -2.500 -1.370 0.896
H -1.780 -3.673 1.213
H -0.600 -3.555 -0.066
H -0.343 -2.909 2.596
H 1.437 -3.664 0.862
H 1.804 -2.860 2.385
H 2.123 -0.728 1.281
H 2.943 -1.938 0.298
H 0.670 -2.210 -0.899
H 2.543 -0.183 -1.892
H 1.034 -0.738 -2.653
H 1.409 1.199 -0.356
H 0.350 2.387 -2.302

Harmonic vibrations (cm^-1): 32, 45, 56, 111, 130, 150, 189, 205, 213, 253, 264, 280, 310, 341, 380, 390, 408, 437, 447, 457, 462, 485, 521, 547, 567, 589, 618, 642, 675, 681, 708, 732, 774, 784, 818, 829, 853, 867, 875, 898, 907, 931, 967, 988, 994, 996, 1018, 1025, 1045, 1063, 1087, 1110, 1121, 1144, 1153, 1162, 1169, 1184, 1190, 1207, 1222, 1226, 1241, 1252, 1260, 1265, 1285, 1290, 1306, 1325, 1328, 1344, 1353, 1356, 1378, 1382, 1388, 1393, 1402, 1409, 1414, 1425, 1456, 1476, 1479, 1484, 1485, 1490, 1500, 1502, 1508, 1517, 1523, 2952, 2973, 3004, 3024, 3031, 3034, 3049, 3056, 3061, 3064, 3069, 3072, 3078, 3086, 3093, 3108, 3111, 3122, 3132, 3540, 3584
Zero-point energy: 905.6 kJ/mol
Entropy at 298.15 K (vibrations below 60 cm^-1 counted as 60): 531.5 J/(mol K)
Rotational constants (GHz): 0.849, 0.197, 0.190

**CC(=O)OCC(=C=O)c1ccc(F)cc1, C11H9FO3**

24
CC(=O)OCC(=C=O)c1ccc(F)cc1
C -3.567 -1.196 0.935
C -2.143 -1.439 1.331
O -1.719 -1.454 2.458
O -1.364 -1.638 0.248
C 0.037 -1.816 0.548
C 0.729 -0.528 0.858
C 0.930 -0.229 2.134
O 1.136 0.045 3.239
C 1.123 0.428 -0.192
C 0.557 0.337 -1.467
C 0.923 1.223 -2.475
C 1.847 2.209 -2.193
F 2.198 3.073 -3.161
C 2.422 2.336 -0.941
C 2.061 1.438 0.052
H -3.629 -0.261 0.382
H -3.912 -1.993 0.281
H -4.183 -1.141 1.825
H 0.450 -2.250 -0.359
H 0.131 -2.522 1.368
H -0.189 -0.416 -1.675
H 0.492 1.159 -3.463
H 3.146 3.116 -0.759
H 2.524 1.520 1.027

Harmonic vibrations (cm^-1): 29, 44, 54, 65, 90, 98, 119, 166, 222, 274, 328, 385, 395, 416, 421, 449, 499, 518, 575, 609, 641, 645, 671, 722, 736, 826, 833, 846, 850, 952, 968, 972, 992, 1033, 1050, 1074, 1087, 1120, 1185, 1262, 1269, 1282, 1304, 1311, 1336, 1393, 1408, 1419, 1458, 1480, 1488, 1492, 1556, 1636, 1660, 1795, 2181, 3066, 3092, 3142, 3152, 3175, 3183, 3197, 3216, 3217
Zero-point energy: 467.3 kJ/mol
Entropy at 298.15 K (vibrations below 60 cm^-1 counted as 60): 501.4 J/(mol K)
Rotational constants (GHz): 1.103, 0.327, 0.273

**N#CCC(O)(O)CCCO, C6H11NO3**

21
N#CCC(O)(O)CCCO
N -1.364 2.381 -0.740
C -1.591 1.471 -0.064
C -1.808 0.311 0.792
C -0.498 -0.427 1.145
O -0.889 -1.330 2.152
O 0.419 0.445 1.730
C 0.088 -1.243 -0.015
C 0.458 -0.560 -1.334
C 1.688 0.333 -1.307
O 1.545 1.494 -0.490
H -2.511 -0.370 0.314
H -2.239 0.649 1.732
H -0.137 -1.395 2.747
H 0.913 0.909 1.027
H -0.645 -2.023 -0.223
H 0.969 -1.745 0.393
H -0.387 -0.006 -1.744
H 0.671 -1.354 -2.054
H 1.948 0.631 -2.324
H 2.535 -0.210 -0.890
H 0.834 2.038 -0.847

Harmonic vibrations (cm^-1): 79, 116, 129, 138, 159, 226, 246, 287, 349, 370, 378, 426, 463, 485, 525, 535, 624, 752, 802, 842, 884, 916, 935, 961, 1013, 1052, 1096, 1108, 1132, 1153, 1191, 1259, 1282, 1294, 1324, 1381, 1390, 1401, 1414, 1433, 1461, 1467, 1484, 1492, 1516, 2295, 3035, 3039, 3048, 3078, 3083, 3092, 3106, 3136, 3494, 3765, 3829
Zero-point energy: 460.4 kJ/mol
Entropy at 298.15 K (vibrations below 60 cm^-1 counted as 60): 418.8 J/(mol K)
Rotational constants (GHz): 1.620, 1.213, 0.933

**C=NOC(=O)CSC, C4H7NO2S**

15
C=NOC(=O)CSC
C 0.787 2.993 0.672
N 0.958 1.769 0.378
O 0.209 1.465 -0.779
C 0.209 0.137 -1.114
O -0.387 -0.177 -2.106
C 0.886 -0.841 -0.197
S -0.196 -1.215 1.205
C -1.500 -2.098 0.330
H 1.321 3.350 1.539
H 0.144 3.647 0.095
H 1.079 -1.746 -0.767
H 1.804 -0.444 0.221
H -1.971 -1.465 -0.417
H -2.235 -2.379 1.081
H -1.107 -2.996 -0.141

Harmonic vibrations (cm^-1): 48, 76, 113, 145, 160, 174, 260, 291, 435, 538, 563, 656, 731, 790, 803, 841, 891, 984, 986, 997, 1020, 1131, 1200, 1257, 1312, 1366, 1426, 1452, 1475, 1491, 1674, 1818, 3048, 3097, 3130, 3140, 3151, 3178, 3259
Zero-point energy: 293.7 kJ/mol
Entropy at 298.15 K (vibrations below 60 cm^-1 counted as 60): 401.9 J/(mol K)
Rotational constants (GHz): 2.645, 1.208, 0.944

**C[C@@H]1C[C@@H]1c1cccs1, C8H10S**

19
C[C@@H]1C[C@@H]1c1cccs1
C 0.986 -1.028 1.658
C -0.446 -1.333 1.319
C -0.794 -1.898 -0.026
C -1.191 -0.484 0.310
C -0.520 0.645 -0.365
C 0.066 0.689 -1.600
C 0.624 1.960 -1.912
C 0.452 2.865 -0.906
S -0.381 2.174 0.422
H 1.053 -0.250 2.420
H 1.526 -0.676 0.780
H 1.492 -1.917 2.034
H -1.052 -1.680 2.146
H 0.023 -2.023 -0.723
H -1.576 -2.637 -0.100
H -2.241 -0.329 0.524
H 0.087 -0.162 -2.264
H 1.125 2.190 -2.840
H 0.767 3.894 -0.875

Harmonic vibrations (cm^-1): 44, 99, 165, 212, 256, 332, 375, 465, 502, 567, 632, 697, 706, 759, 788, 840, 845, 870, 892, 914, 937, 1004, 1060, 1071, 1080, 1098, 1112, 1148, 1158, 1204, 1230, 1267, 1384, 1388, 1409, 1435, 1487, 1495, 1500, 1510, 1585, 3036, 3107, 3115, 3144, 3153, 3165, 3210, 3224, 3235, 3254
Zero-point energy: 413.7 kJ/mol
Entropy at 298.15 K (vibrations below 60 cm^-1 counted as 60): 382.5 J/(mol K)
Rotational constants (GHz): 2.775, 1.014, 0.907